## Electron affinities of radicals (computed, gas phase, 298.15 K, ±2 kJ/mol)

radical: anion; electron affinity (kJ/mol)
- NCOC(=O)[C](N)CN: NCOC(=O)[C-](N)CN; 118
- [NH]CC(N)C(=O)OCN: [NH-]CC(N)C(=O)OCN; 128
- [NH]C(CN)C(=O)OCN: [NH-]C(CN)C(=O)OCN; 140
- C=CCC[C](F)C=O: C=CCC[C-](F)C=O; 167
- CC(C)[CH]C=O: CC(C)[CH-]C=O; 171